**Bond lengths and angles (calculated, gas phase, atoms numbered as in the SMILES, hydrogens last)**

CC(=O)c1ccc(O)o1

bond: length (Å)
- C1-C2: 1.506
- C2=O3: 1.217
- C2-C4: 1.459
- C4:C5: 1.361
- C5:C6: 1.424
- C6:C7: 1.360
- C7-O8: 1.335
- C7:O9: 1.341
- O9:C4: 1.387

angle: value (degrees)
- C1-C2-O3: 122.6
- C1-C2-C4: 117.4
- O3-C2-C4: 120.0
- C2-C4-C5: 132.4
- C2-C4-O9: 118.4
- C5-C4-O9: 109.2
- C4-C5-C6: 107.4
- C5-C6-C7: 104.9
- C6-C7-O8: 130.6
- C6-C7-O9: 112.3
- O8-C7-O9: 117.1
- C7-O9-C4: 106.2

C=C(CF)CO/C=C\c1ccncc1

bond: length (Å)
- C1=C2: 1.333
- C2-C3: 1.495
- C3-F4: 1.391
- C2-C5: 1.500
- C5-O6: 1.429
- O6-C7: 1.354
- C7=C8: 1.340
- C8-C9: 1.460
- C9:C10: 1.399
- C10:C11: 1.386
- C11:N12: 1.336
- N12:C13: 1.336
- C13:C14: 1.389
- C14:C9: 1.400

angle: value (degrees)
- C1-C2-C3: 121.9
- C1-C2-C5: 122.2
- C3-C2-C5: 115.9
- C2-C3-F4: 109.5
- C2-C5-O6: 111.1
- C5-O6-C7: 114.2
- O6-C7-C8: 123.7
- C7-C8-C9: 128.6
- C8-C9-C10: 118.7
- C8-C9-C14: 124.8
- C10-C9-C14: 116.5
- C9-C10-C11: 119.9
- C10-C11-N12: 123.9
- C11-N12-C13: 116.2

COc1c[nH]c2cc(C(C)C)ccc12

bond: length (Å)
- C1-O2: 1.412
- O2-C3: 1.355
- C3:C4: 1.369
- C4:N5: 1.390
- N5:C6: 1.369
- C6:C7: 1.398
- C7:C8: 1.385
- C8-C9: 1.512
- C9-C10: 1.528
- C9-C11: 1.528
- C8:C12: 1.414
- C12:C13: 1.381
- C13:C14: 1.400
- C14:C3: 1.431
- C14:C6: 1.407

angle: value (degrees)
- C1-O2-C3: 113.9
- O2-C3-C4: 129.7
- O2-C3-C14: 122.3
- C4-C3-C14: 108.0
- C3-C4-N5: 108.2
- C4-N5-C6: 109.4
- N5-C6-C7: 130.4
- N5-C6-C14: 107.9
- C7-C6-C14: 121.7
- C6-C7-C8: 118.5
- C7-C8-C9: 120.1
- C7-C8-C12: 119.8
- C9-C8-C12: 120.2
- C8-C9-C10: 111.5

Cc1nnc(S(=O)(=O)Nc2ccc3ccccc3c2)[nH]1

bond: length (Å)
- C1-C2: 1.483
- C2:N3: 1.314
- N3:N4: 1.379
- N4:C5: 1.304
- C5-S6: 1.758
- S6=O7: 1.418
- S6=O8: 1.426
- S6-N9: 1.636
- N9-C10: 1.432
- C10:C11: 1.413
- C11:C12: 1.369
- C12:C13: 1.418
- C13:C14: 1.416
- C14:C15: 1.371
- C15:C16: 1.413
- C16:C17: 1.371
- C17:C18: 1.417
- C18:C19: 1.416
- C5:N20: 1.358
- N20:C2: 1.360
- C19:C10: 1.371
- C18:C13: 1.419

angle: value (degrees)
- C1-C2-N3: 125.5
- C1-C2-N20: 124.7
- N3-C2-N20: 109.8
- C2-N3-N4: 107.8
- N3-N4-C5: 106.6
- N4-C5-S6: 126.3
- N4-C5-N20: 111.2
- S6-C5-N20: 122.4
- C5-S6-O7: 109.8
- C5-S6-O8: 104.0
- C5-S6-N9: 103.9
- O7-S6-O8: 122.5
- O7-S6-N9: 106.6
- O8-S6-N9: 108.6